Distorted molecules: calculated positions (bohr) and forces (hartree/bohr, ±0.00018); atoms in the order of the SMILES, hydrogens last

## C#CN[C@H](C(=O)O)c1ccc(C)cc1

Energy above the relaxed shape: 0.2072 hartree

| atom | x (bohr) | y (bohr) | z (bohr) | Fx (hartree/bohr) | Fy (hartree/bohr) | Fz (hartree/bohr) |
| --- | --- | --- | --- | --- | --- | --- |
| C1 | -6.492 | 2.522 | 1.824 | -0.0612 | 0.0442 | 0.1466 |
| C2 | -5.644 | 1.929 | -0.136 | 0.0228 | -0.0495 | -0.0733 |
| N3 | -4.820 | 1.082 | -2.367 | 0.0876 | 0.0873 | 0.0076 |
| C4 | -1.656 | 1.531 | -2.880 | -0.0962 | 0.1014 | 0.0551 |
| C5 | -1.277 | 0.405 | -5.366 | 0.0873 | 0.1212 | 0.0828 |
| O6 | -2.271 | -1.320 | -6.074 | -0.0794 | -0.1396 | -0.0808 |
| O7 | 0.664 | 1.717 | -6.197 | 0.0316 | -0.0467 | -0.1326 |
| C8 | -0.188 | 0.664 | -0.698 | 0.0059 | -0.0741 | -0.0141 |
| C9 | -0.308 | -1.940 | -0.077 | -0.0486 | -0.0173 | -0.0451 |
| C10 | 1.247 | -2.912 | 1.714 | -0.0145 | -0.0212 | -0.0117 |
| C11 | 2.961 | -1.420 | 2.869 | 0.0740 | -0.0001 | 0.0647 |
| C12 | 4.888 | -2.628 | 4.918 | -0.0721 | 0.0485 | 0.0084 |
| C13 | 3.197 | 1.136 | 2.362 | 0.0394 | 0.0129 | 0.0186 |
| C14 | 1.722 | 1.979 | 0.408 | -0.0317 | 0.0928 | -0.0084 |
| H15 | -7.382 | 3.066 | 3.924 | 0.0336 | -0.0181 | -0.0783 |
| H16 | -4.936 | -0.440 | -3.284 | -0.0324 | -0.0696 | -0.0155 |
| H17 | -1.647 | 3.832 | -2.992 | 0.0066 | -0.0578 | 0.0004 |
| H18 | 1.048 | 0.530 | -8.515 | -0.0115 | 0.0464 | 0.0892 |
| H19 | -1.666 | -3.364 | -1.175 | 0.0283 | 0.0377 | 0.0263 |
| H20 | 1.108 | -4.895 | 2.064 | 0.0038 | -0.0091 | 0.0071 |
| H21 | 5.998 | -1.046 | 5.737 | 0.0031 | -0.0183 | -0.0117 |
| H22 | 3.579 | -3.222 | 6.494 | 0.0183 | -0.0028 | -0.0141 |
| H23 | 5.804 | -4.181 | 4.088 | 0.0195 | -0.0159 | -0.0042 |
| H24 | 4.746 | 2.385 | 3.438 | -0.0414 | -0.0298 | -0.0298 |
| H25 | 1.384 | 4.042 | -0.148 | 0.0272 | -0.0226 | 0.0128 |

## C/N=C(/CC(=O)O)CS(C)(=O)=O

Energy above the relaxed shape: 0.0174 hartree

| atom | x (bohr) | y (bohr) | z (bohr) | Fx (hartree/bohr) | Fy (hartree/bohr) | Fz (hartree/bohr) |
| --- | --- | --- | --- | --- | --- | --- |
| C1 | 2.307 | 1.942 | -4.466 | -0.0266 | 0.0221 | 0.0663 |
| N2 | 1.942 | -0.545 | -3.408 | -0.0107 | -0.0268 | 0.0136 |
| C3 | 0.590 | -0.971 | -1.422 | 0.0222 | -0.0037 | -0.0379 |
| C4 | 0.281 | -3.638 | -0.529 | 0.0506 | -0.0034 | -0.0052 |
| C5 | -2.267 | -4.624 | -0.619 | 0.0072 | -0.0339 | 0.0101 |
| O6 | -4.106 | -3.413 | -0.916 | -0.0472 | 0.0296 | -0.0091 |
| O7 | -2.358 | -7.145 | -0.243 | 0.0040 | -0.0034 | 0.0005 |
| C8 | -0.696 | 0.984 | 0.033 | -0.0190 | 0.0422 | 0.0043 |
| S9 | 1.223 | 2.032 | 2.616 | -0.0540 | -0.0516 | 0.0543 |
| C10 | -0.781 | 4.122 | 4.312 | 0.0074 | 0.0215 | -0.0263 |
| O11 | 1.561 | -0.111 | 4.305 | 0.0004 | 0.0112 | -0.0165 |
| O12 | 3.323 | 3.336 | 1.746 | 0.0491 | 0.0325 | -0.0264 |
| H13 | 3.773 | 1.902 | -5.756 | 0.0264 | -0.0007 | -0.0269 |
| H14 | 0.531 | 2.547 | -5.320 | 0.0024 | 0.0028 | -0.0041 |
| H15 | 2.798 | 3.307 | -2.851 | -0.0049 | -0.0130 | -0.0274 |
| H16 | 1.033 | -3.798 | 1.392 | -0.0045 | 0.0001 | 0.0018 |
| H17 | 1.526 | -4.852 | -1.673 | -0.0050 | 0.0045 | 0.0024 |
| H18 | -4.121 | -7.621 | -0.238 | 0.0013 | 0.0018 | -0.0007 |
| H19 | -1.052 | 2.718 | -1.124 | 0.0023 | -0.0140 | 0.0081 |
| H20 | -2.512 | 0.314 | 0.764 | 0.0054 | 0.0013 | 0.0020 |
| H21 | -2.451 | 3.153 | 4.876 | -0.0112 | -0.0080 | 0.0049 |
| H22 | 0.300 | 4.771 | 5.925 | 0.0018 | -0.0007 | 0.0016 |
| H23 | -1.243 | 5.747 | 3.057 | 0.0026 | -0.0105 | 0.0106 |

## O=P(O)(O)OCCO

Energy above the relaxed shape: 0.1727 hartree

| atom | x (bohr) | y (bohr) | z (bohr) | Fx (hartree/bohr) | Fy (hartree/bohr) | Fz (hartree/bohr) |
| --- | --- | --- | --- | --- | --- | --- |
| O1 | 0.873 | -1.229 | 3.213 | 0.2533 | 0.0066 | 0.1390 |
| P2 | -1.337 | -1.452 | 2.095 | -0.2761 | 0.0614 | -0.1542 |
| O3 | -3.286 | -3.563 | 2.681 | -0.0166 | 0.0215 | -0.0130 |
| O4 | -3.255 | 1.025 | 2.802 | 0.0553 | 0.0087 | -0.0654 |
| O5 | -0.976 | -1.708 | -0.963 | -0.0092 | 0.0307 | 0.0268 |
| C6 | 1.361 | -0.519 | -1.956 | -0.0346 | -0.0533 | -0.0785 |
| C7 | 1.545 | 2.426 | -2.254 | -0.2945 | -0.1075 | 0.1103 |
| O8 | 1.147 | 3.142 | 0.200 | -0.0064 | 0.0739 | 0.0004 |
| H9 | -2.265 | -4.739 | 3.440 | 0.0191 | -0.0541 | 0.0281 |
| H10 | -2.491 | 2.523 | 1.675 | -0.0248 | -0.0497 | 0.0422 |
| H11 | 2.722 | -1.555 | -0.833 | 0.0200 | 0.0152 | -0.0045 |
| H12 | 1.219 | -1.389 | -4.044 | 0.0160 | 0.0177 | 0.0446 |
| H13 | 2.857 | 2.451 | -3.267 | 0.2266 | 0.0446 | -0.1390 |
| H14 | -0.383 | 2.821 | -3.673 | 0.0546 | 0.0005 | 0.0474 |
| H15 | 2.046 | 2.130 | 1.340 | 0.0174 | -0.0162 | 0.0156 |